## Geometry, computed (isolated molecules, Å, at the energy minimum)

11
C3H2FNO4
N -0.402 -1.419 1.005
O 0.376 -0.238 -2.054
C 0.285 0.105 -0.908
O -0.163 -2.149 1.934
H -1.305 1.502 -0.655
C -0.236 1.447 -0.460
C 0.778 -0.835 0.206
O 1.883 -1.159 0.445
H 0.291 2.238 -0.990
O -1.497 -1.066 0.581
F -0.010 1.573 0.895
SMILES: O=C(CF)C(=O)[N+](=O)[O-]

29
C10H15N3O
C 2.068 0.575 -0.191
C -1.133 -0.783 0.600
O -0.098 -2.324 -2.125
N -1.878 -2.022 0.721
H 0.208 3.575 -1.729
C 0.078 1.525 -1.123
H -1.718 -3.952 1.480
H -3.693 -2.712 1.480
C 0.031 -0.888 -0.376
C 0.734 0.426 -0.565
C 2.066 2.883 -0.902
H -0.950 1.430 -1.444
H 2.601 -0.267 0.231
H -1.815 -0.014 0.233
C 0.733 2.735 -1.292
H 2.330 4.716 -1.730
H -0.223 -3.311 0.815
C 2.726 1.787 -0.347
H -2.954 -1.430 2.460
H 3.759 1.884 -0.038
H -3.713 -1.043 0.901
H 3.707 4.064 -1.068
H 0.745 -1.657 -0.078
C -1.109 -3.055 1.392
N -0.551 -1.292 -1.699
C -3.121 -1.787 1.432
H -0.795 -2.747 2.402
H -0.738 -0.435 1.570
N 2.704 4.119 -1.011
SMILES: CN(C)C[C@@H](N=O)c1ccc(N)cc1

32
C9H20O2Si
H -2.169 1.982 -0.667
H 2.522 -0.080 -0.137
H 1.485 -3.084 1.443
H 2.371 2.393 0.087
Si 0.640 -1.702 -0.430
H 0.359 -2.781 -2.647
H -1.323 -0.085 1.401
H 1.224 3.685 0.501
H -0.221 2.112 1.517
C -2.378 1.270 0.137
H 1.682 3.412 -1.196
O 0.402 2.038 -0.450
C -2.975 2.029 1.288
C 1.475 2.926 -0.247
H -0.523 -3.668 -1.405
C 0.684 -2.353 1.323
C 0.043 1.379 0.748
C 2.262 -0.866 -0.846
C -1.133 0.457 0.471
H 1.226 -3.842 -1.540
C -0.830 -0.546 -0.649
H -3.846 2.660 1.032
H 0.850 -1.558 2.051
H 2.217 -0.413 -1.837
H -0.255 -2.846 1.581
H 3.074 -1.596 -0.846
H 0.898 0.802 1.124
H -0.702 -0.006 -1.591
C 0.403 -3.130 -1.614
H -3.174 0.622 -0.246
H -1.707 -1.188 -0.784
O -2.582 1.976 2.430
SMILES: COC[C@@H](CC=O)C[Si](C)(C)C